Enthalpies of isomers, computed (gas phase, 298.15 K)

C9H6N2O2S (±0.6 kcal/mol):

| isomer | ΔH relative to the lowest isomer listed (kcal/mol) |
| --- | --- |
| O=C(c1ccc(S)cc1)c1ncno1 | 0.0 |
| O=[N+]([O-])c1ccc2ccc(S)nc2c1 | 21.6 |
| O=[N+]([O-])c1ccc(-c2cncs2)cc1 | 29.4 |
| O=[N+]([O-])c1csc(-c2ccccc2)n1 | 29.8 |
| O=[N+]([O-])c1nc(-c2ccccc2)cs1 | 33.8 |
| O=[N+]([O-])c1ccc(-c2ccncc2)s1 | 37.5 |

C12H23NS (±0.2 kcal/mol):

| isomer | ΔH relative to the lowest isomer listed (kcal/mol) |
| --- | --- |
| C1CCN[C@@H]2CCCCSC[C@@H]2CC1 | 0.0 |
| C1CCN[C@@H]2CCCCSC[C@H]2CC1 | 2.3 |

C4H6FNO3 (±0.4 kcal/mol):

| isomer | ΔH relative to the lowest isomer listed (kcal/mol) |
| --- | --- |
| O=C(O)CC(=O)NCF | 0.0 |
| CC(=O)N[C@@H](F)C(=O)O | 1.7 |
| NC(=O)CC(=O)OCF | 4.6 |
| NC(=O)COC(=O)CF | 12.6 |
| N[C@@H](F)C(=O)OCC=O | 28.8 |
| N[C@@H](C=O)C(=O)OCF | 29.4 |
| O=C(O)C/C(CF)=N/O | 48.6 |
| CC(=O)O/C(CF)=N\O | 59.0 |
| COC(=O)[C@@H](CF)N=O | 79.6 |
| O=C(CCF)C[N+](=O)[O-] | 92.1 |
| O=C[C@@H](CF)C[N+](=O)[O-] | 94.1 |
| O=[N+]([O-])CO/C=C/CF | 112.6 |